Deprotonation enthalpies of COC(=O)N(C(=O)O)C(C)C, calculated (isolated molecules, 298.15 K, from a machine-learned potential, ±0.02 eV):

ion formed                atom  deprotonation enthalpy (eV)
COC(=O)N(C(=O)[O-])C(C)C  O     14.672